## Calculated conformers (isolated molecules, atoms numbered as in the SMILES, hydrogens last, ±0.4 kJ/mol)

### FC(F)c1ccncc1CS[C@@H]1CC[C@]2(Cl)OC(F)(F)CC[C@H]2C1

{"conformer": "1", "shape": "F1-C2-C4-C5 -112°; C8-C9-C10-S11 -100°; C9-C10-S11-C12 -168°; C10-S11-C12-C13 -69°; S11 on C12 axial; Cl16 on C15 axial; O17 on C15 equatorial; C22 on C23 equatorial; C14 on C15 equatorial; Cl16 on C15 axial; F19 on C18 equatorial; F20 on C18 axial; C24 on C23 equatorial", "energy_above_the_lowest_kj_per_mol": 0.00}
{"conformer": "2", "shape": "F1-C2-C4-C5 -112°; C8-C9-C10-S11 55°; C9-C10-S11-C12 72°; C10-S11-C12-C13 -80°", "energy_above_the_lowest_kj_per_mol": 6.72}
{"conformer": "3", "shape": "F1-C2-C4-C5 -4°; C8-C9-C10-S11 57°; C9-C10-S11-C12 80°; C10-S11-C12-C13 -75°; S11 on C12 axial; Cl16 on C15 axial; O17 on C15 equatorial; C22 on C23 equatorial; C14 on C15 equatorial; Cl16 on C15 axial; F19 on C18 equatorial; F20 on C18 axial; C24 on C23 equatorial", "energy_above_the_lowest_kj_per_mol": 6.83}
{"conformer": "4", "shape": "F1-C2-C4-C5 116°; C8-C9-C10-S11 79°; C9-C10-S11-C12 175°; C10-S11-C12-C13 -161°; S11 on C12 axial; Cl16 on C15 axial; O17 on C15 equatorial; C22 on C23 equatorial; C14 on C15 equatorial; Cl16 on C15 axial; F19 on C18 equatorial; F20 on C18 axial; C24 on C23 equatorial", "energy_above_the_lowest_kj_per_mol": 7.20}
{"conformer": "5", "shape": "F1-C2-C4-C5 90°; C8-C9-C10-S11 -120°; C9-C10-S11-C12 81°; C10-S11-C12-C13 -70°; S11 on C12 axial; Cl16 on C15 axial; O17 on C15 equatorial; C22 on C23 equatorial; C14 on C15 equatorial; Cl16 on C15 axial; F19 on C18 axial; F20 on C18 equatorial; C24 on C23 equatorial", "energy_above_the_lowest_kj_per_mol": 10.11}

### FC(F)c1ccncc1OCc1ccn[nH]1

{"conformer": "1", "shape": "F1-C2-C4-C5 -8°; C8-C9-O10-C11 -26°; C9-O10-C11-C12 -63°; O10-C11-C12-C13 148°", "energy_above_the_lowest_kj_per_mol": 0.00}
{"conformer": "2", "shape": "F1-C2-C4-C5 -4°; C8-C9-O10-C11 -21°; C9-O10-C11-C12 -159°; O10-C11-C12-C13 -149°", "energy_above_the_lowest_kj_per_mol": 1.80}
{"conformer": "3", "shape": "F1-C2-C4-C5 110°; C8-C9-O10-C11 -8°; C9-O10-C11-C12 -173°; O10-C11-C12-C13 -143°", "energy_above_the_lowest_kj_per_mol": 2.03}
{"conformer": "4", "shape": "F1-C2-C4-C5 99°; C8-C9-O10-C11 -1°; C9-O10-C11-C12 -178°; O10-C11-C12-C13 116°", "energy_above_the_lowest_kj_per_mol": 7.06}
{"conformer": "5", "shape": "F1-C2-C4-C5 -17°; C8-C9-O10-C11 -3°; C9-O10-C11-C12 -179°; O10-C11-C12-C13 101°", "energy_above_the_lowest_kj_per_mol": 7.26}

### FC(F)c1ccsn1

{"conformer": "1", "shape": "F1-C2-C4-C5 59°", "energy_above_the_lowest_kj_per_mol": 0.00}
{"conformer": "2", "shape": "F1-C2-C4-C5 121°", "energy_above_the_lowest_kj_per_mol": 12.62}

### FC(F)c1cnsc1/C=N/c1ccccn1

{"conformer": "1", "shape": "F1-C2-C4-C5 97°; S7-C8-C9-N10 -180°; C9-N10-C11-C12 -169°", "energy_above_the_lowest_kj_per_mol": 0.00}
{"conformer": "2", "shape": "F1-C2-C4-C5 130°; S7-C8-C9-N10 -1°; C9-N10-C11-C12 162°", "energy_above_the_lowest_kj_per_mol": 0.43}
{"conformer": "3", "shape": "F1-C2-C4-C5 120°; S7-C8-C9-N10 180°; C9-N10-C11-C12 179°", "energy_above_the_lowest_kj_per_mol": 15.49}

### FC(F)c1coc2c1CCNCN2

{"conformer": "1", "shape": "F1-C2-C4-C5 4°", "energy_above_the_lowest_kj_per_mol": 0.00}
{"conformer": "2", "shape": "F1-C2-C4-C5 123°", "energy_above_the_lowest_kj_per_mol": 7.95}
{"conformer": "3", "shape": "F1-C2-C4-C5 -125°", "energy_above_the_lowest_kj_per_mol": 21.62}
{"conformer": "4", "shape": "F1-C2-C4-C5 -6°", "energy_above_the_lowest_kj_per_mol": 24.28}

### FC(F)c1csc(/N=C/NN[C@@H]2CCOC2)c1

{"conformer": "1", "shape": "F1-C2-C4-C5 127°; S6-C7-N8-C9 18°; N8-C9-N10-N11 -13°; C9-N10-N11-C12 106°; N10-N11-C12-C13 -57°", "energy_above_the_lowest_kj_per_mol": 0.00}
{"conformer": "2", "shape": "F1-C2-C4-C5 -120°; S6-C7-N8-C9 138°; N8-C9-N10-N11 -16°; C9-N10-N11-C12 107°; N10-N11-C12-C13 -59°", "energy_above_the_lowest_kj_per_mol": 2.22}
{"conformer": "3", "shape": "F1-C2-C4-C5 -120°; S6-C7-N8-C9 -142°; N8-C9-N10-N11 -8°; C9-N10-N11-C12 88°; N10-N11-C12-C13 -177°", "energy_above_the_lowest_kj_per_mol": 2.28}
{"conformer": "4", "shape": "F1-C2-C4-C5 125°; S6-C7-N8-C9 140°; N8-C9-N10-N11 -11°; C9-N10-N11-C12 88°; N10-N11-C12-C13 -178°", "energy_above_the_lowest_kj_per_mol": 3.73}
{"conformer": "5", "shape": "F1-C2-C4-C5 129°; S6-C7-N8-C9 -142°; N8-C9-N10-N11 -9°; C9-N10-N11-C12 89°; N10-N11-C12-C13 -171°", "energy_above_the_lowest_kj_per_mol": 8.06}